Reaction thermochemistry (computed, gas phase, 298.15 K, ±0.6 kcal/mol)

reaction: reaction enthalpy (kcal/mol) | Gibbs energy of reaction (kcal/mol)
- CC(CBr)CC(O)C#N ⇌ CC(CBr)CC=O + C#N: 11.4 | 0.2
- CC + O=CCCCBr ⇌ CC(CBr)CC=O + C: -4.3 | -3.2
- CC(Cl)(CBr)CC=O + Cl ⇌ CC(CBr)CC=O + ClCl: 30.0 | 28.9
- CC(CCl)CC=O + Br ⇌ CC(CBr)CC=O + Cl: -2.2 | -2.1
- CC(CBr)CCO ⇌ CC(CBr)CC=O + [H][H]: 16.1 | 7.4
- CC(CBr)CC(O)O ⇌ CC(CBr)CC=O + O: 6.1 | -5.2
- COC(O)CC(C)CBr ⇌ CC(CBr)CC=O + CO: 11.4 | -1.5
- CC(CN)CC=O + Br ⇌ CC(CBr)CC=O + N: -5.8 | -6.1
- CC(CCO)C(Cl)Br + Cl ⇌ CC(CBr)CCO + ClCl: 26.9 | 26.2
- CC(CBr)C(Cl)CO + Cl ⇌ CC(CBr)CCO + ClCl: 30.4 | 29.7
- CC(CBr)CC=O + [H][H] ⇌ CC(CBr)CCO: -16.1 | -7.4
- C=C(C)CCO + Br ⇌ CC(CBr)CCO: -14.4 | -3.4
- C=CC(C)CBr + O ⇌ CC(CBr)CCO: -9.0 | 2.6
- CCBr + CCCCO ⇌ CC(CBr)CCO + C: -4.9 | -2.1
- CC(CCl)CCO + Br ⇌ CC(CBr)CCO + Cl: -2.0 | -1.9
- CC(CN)CCO + Br ⇌ CC(CBr)CCO + N: -3.5 | -4.7
- CC(C)CBr + CN(C)C ⇌ CC(CBr)CN(C)C + C: -4.2 | -2.6
- CC(CCl)CN(C)C + Br ⇌ CC(CBr)CN(C)C + Cl: -2.3 | -2.1
- CN(C)CC(C)(Cl)CBr + Cl ⇌ CC(CBr)CN(C)C + ClCl: 31.0 | 30.0
- CCCBr + CCN(C)C ⇌ CC(CBr)CN(C)C + C: -5.2 | -2.6
- CC(CN)CN(C)C + Br ⇌ CC(CBr)CN(C)C + N: -6.1 | -7.0
- CN(C)CC(CCl)CBr + Cl ⇌ CC(CBr)CN(C)C + ClCl: 28.3 | 27.8
- C=C(C)CN(C)C + Br ⇌ CC(CBr)CN(C)C: -15.3 | -4.2
- CC(CBr)C(Cl)[N+](=O)[O-] + Cl ⇌ CC(CBr)C[N+](=O)[O-] + ClCl: 25.3 | 24.6
- CC(CCl)C[N+](=O)[O-] + Br ⇌ CC(CBr)C[N+](=O)[O-] + Cl: -2.1 | -2.0
- CBr + CC(C)C[N+](=O)[O-] ⇌ CC(CBr)C[N+](=O)[O-] + C: -3.3 | -1.6
- CC(CN)CBr + 2 O ⇌ CC(CBr)C[N+](=O)[O-] + 3 [H][H]: 103.8 | 100.5
- C=C(C)C[N+](=O)[O-] + Br ⇌ CC(CBr)C[N+](=O)[O-]: -16.1 | -4.8
- CC(CN)C[N+](=O)[O-] + Br ⇌ CC(CBr)C[N+](=O)[O-] + N: -3.9 | -4.6
- O=[N+]([O-])CC(CCl)CBr + Cl ⇌ CC(CBr)C[N+](=O)[O-] + ClCl: 26.9 | 26.6
- CC(CC#N)C(Cl)C#N + Cl ⇌ CC(CC#N)CC#N + ClCl: 23.3 | 22.7
- CC#N + CC(C)CC#N ⇌ CC(CC#N)CC#N + C: -1.4 | -0.1
- CC(CC#N)CC(N)=O ⇌ CC(CC#N)CC#N + O: 18.7 | 7.6
- CC(Cl)(CC#N)CC#N + Cl ⇌ CC(CC#N)CC#N + ClCl: 29.2 | 28.3
- CC + N#CCCCC#N ⇌ CC(CC#N)CC#N + C: -5.0 | -4.4
- CC(Cl)(CC#N)CC(N)=O + Cl ⇌ CC(CC#N)CC(N)=O + ClCl: 30.0 | 28.6
- CC(CC(N)=O)CC(N)=O ⇌ CC(CC#N)CC(N)=O + O: 18.2 | 5.9
- CC(CC#N)CC(=O)O + N ⇌ CC(CC#N)CC(N)=O + O: -1.4 | -1.7
- CC(CC(N)=O)C(Cl)C#N + Cl ⇌ CC(CC#N)CC(N)=O + ClCl: 23.9 | 23.3
- C#N + CCC(C)CC(N)=O ⇌ CC(CC#N)CC(N)=O + C: -12.5 | -11.5
- CC(CC#N)C(Cl)C1CC1 + Cl ⇌ CC(CC#N)CC1CC1 + ClCl: 31.5 | 30.7
- CC(C)CC(C)CC#N ⇌ CC(CC#N)CC1CC1 + [H][H]: 37.3 | 29.2
- CC(CC1CC1)C(Cl)C#N + Cl ⇌ CC(CC#N)CC1CC1 + ClCl: 25.0 | 24.2
- CC(CC(N)=O)CC1CC1 ⇌ CC(CC#N)CC1CC1 + O: 16.2 | 5.3
- CCC1CC1 + CCCC#N ⇌ CC(CC#N)CC1CC1 + C: -4.8 | -2.4
- CCCCC(C)CC#N ⇌ CC(CC#N)CC1CC1 + [H][H]: 35.4 | 27.5
- CCC(C)CC#N + CN ⇌ CC(CC#N)CCN + C: -5.0 | -2.7
- CC(Cl)(CC#N)CCN + Cl ⇌ CC(CC#N)CCN + ClCl: 32.2 | 31.2
- CC(CC#N)CC(N)Cl + Cl ⇌ CC(CC#N)CCN + ClCl: 36.3 | 35.5
- C#N + CCC(C)CCN ⇌ CC(CC#N)CCN + C: -12.4 | -11.6
- CC(CCN)CC(N)=O ⇌ CC(CC#N)CCN + O: 16.7 | 4.8
- C=CC(C)CC#N + O ⇌ CC(CC#N)CCO: -9.4 | 2.0
- CC(CCO)CC(N)=O ⇌ CC(CC#N)CCO + O: 18.7 | 6.8
- CC(CCO)C(Cl)C#N + Cl ⇌ CC(CC#N)CCO + ClCl: 23.9 | 23.0
- CC(CC#N)CC=O + [H][H] ⇌ CC(CC#N)CCO: -16.4 | -7.7
- CCCC#N + CCCO ⇌ CC(CC#N)CCO + C: -5.2 | -2.5
- CC + N#CCCCCO ⇌ CC(CC#N)CCO + C: -4.8 | -3.7
- CC(CC#N)C(Cl)CO + Cl ⇌ CC(CC#N)CCO + ClCl: 30.4 | 29.6
- CC(CN(C)C)C(Cl)C#N + Cl ⇌ CC(CC#N)CN(C)C + ClCl: 24.6 | 24.0
- CC(CC#N)CN(C)CCl + Cl ⇌ CC(CC#N)CN(C)C + ClCl: 34.0 | 33.3
- CCC#N + CCCN(C)C ⇌ CC(CC#N)CN(C)C + C: -6.2 | -3.7
- C#N + CCC(C)CN(C)C ⇌ CC(CC#N)CN(C)C + C: -12.4 | -11.7
- CC(CC(N)=O)CN(C)C ⇌ CC(CC#N)CN(C)C + O: 17.7 | 5.4
- CC(CC#N)C(Cl)[N+](=O)[O-] + Cl ⇌ CC(CC#N)C[N+](=O)[O-] + ClCl: 24.9 | 24.3
- CC#N + CC(C)C[N+](=O)[O-] ⇌ CC(CC#N)C[N+](=O)[O-] + C: -0.6 | 0.9
- CC + N#CCCC[N+](=O)[O-] ⇌ CC(CC#N)C[N+](=O)[O-] + C: -4.8 | -3.8
- CC(CC(N)=O)C[N+](=O)[O-] ⇌ CC(CC#N)C[N+](=O)[O-] + O: 19.3 | 7.5
- CC(CN)CC#N + 2 O ⇌ CC(CC#N)C[N+](=O)[O-] + 3 [H][H]: 104.8 | 101.7
- N#CCC(CCl)C[N+](=O)[O-] + Cl ⇌ CC(CC#N)C[N+](=O)[O-] + ClCl: 26.8 | 26.4
- CC(C)CC=O + CC(N)=O ⇌ CC(CC=O)CC(N)=O + C: -3.7 | 0.4
- COC(O)CC(C)CC(N)=O ⇌ CC(CC=O)CC(N)=O + CO: 13.1 | -0.1
- CC(C)CC(N)=O + CC=O ⇌ CC(CC=O)CC(N)=O + C: -3.2 | 0.2
- CC(CC=NO)CC(N)=O + O ⇌ CC(CC=O)CC(N)=O + NO: 13.3 | 12.0
- CN=CCC(C)CC(N)=O + O ⇌ CC(CC=O)CC(N)=O + CN: 6.7 | 5.1
- CC(CC(N)=O)CC(O)O ⇌ CC(CC=O)CC(N)=O + O: 6.0 | -5.6
- CC(CC(N)=O)CC(O)C#N ⇌ CC(CC=O)CC(N)=O + C#N: 17.2 | 5.2
- CC(CC=O)C(Cl)C(N)=O + Cl ⇌ CC(CC=O)CC(N)=O + ClCl: 29.2 | 28.8